Reaction enthalpies from bond strengths, computed (isolated molecules, 298.15 K, bond dissociation enthalpies in kcal/mol, from a machine-learned potential, ±0.5 kcal/mol)

CC(=O)OC1C=CCOO1 + N → CN + O=COC1C=CCOO1; broken C-C in CC(=O)OC1C=CCOO1 94.4, N-H in N 107.2; formed C-N in CN 84.2, C-H in O=COC1C=CCOO1 98.7; ΔH 201.6 - 182.9 = 18.7 kcal/mol